Computed electron affinities of radicals (gas phase, 298.15 K, from a machine-learned potential, ±2 kJ/mol):

radical: anion; electron affinity (kJ/mol)
[CH2]C(=O)OC=COCS: [CH2-]C(=O)OC=COCS; 219
CC(=O)OC=COC[S]: CC(=O)OC=COC[S-]; 256